Geometry (computed, isolated molecules, Å, at the energy minimum):

O[C@@H](c1cc[nH]c1)[C@@H]1[C@H]2CCCN[C@@]23CCSC[C@H]13, C15H22N2OS

41
C15H22N2OS
O -1.3909 -0.3112 -2.9975
C -0.4157 -0.6437 -2.0093
C 0.9603 -0.7528 -2.5803
C 1.6616 0.2385 -3.3285
C 2.9121 -0.2577 -3.5960
N 2.9991 -1.5046 -3.0365
C 1.8168 -1.8164 -2.4214
C -0.4953 0.4332 -0.9497
C 0.3652 0.1485 0.2961
C 1.7129 0.5249 0.8565
C 1.8256 -0.4574 2.0446
C 0.5612 -0.5602 2.9258
N -0.7152 -0.7271 2.1916
C -0.8020 0.4078 1.2595
C -1.1454 1.6938 2.0105
C -2.7036 1.7395 2.1459
S -3.6545 0.1990 1.7777
C -2.9479 -0.3902 0.1640
C -1.7316 0.4731 0.0099
H -1.2350 -0.8741 -3.7590
H -0.6745 -1.6031 -1.5431
H 1.2817 1.1971 -3.6374
H 3.7389 0.1674 -4.1359
H 3.7989 -2.1053 -3.0875
H 1.6756 -2.7559 -1.9161
H -0.3605 1.4032 -1.4299
H 0.3804 -0.9465 0.2858
H 1.7372 1.5660 1.1879
H 2.5386 0.3702 0.1604
H 2.6586 -0.1977 2.7004
H 2.0406 -1.4436 1.6267
H 0.5373 0.3298 3.5682
H 0.6738 -1.4189 3.5876
H -1.4802 -0.7146 2.8577
H -0.6807 1.7500 2.9938
H -0.8271 2.5763 1.4506
H -2.9985 1.9403 3.1750
H -3.1146 2.5422 1.5387
H -2.7106 -1.4439 0.3008
H -3.6830 -0.2675 -0.6273
H -2.1098 1.4916 -0.0607

Rotational constants (GHz): 0.623, 0.237, 0.194

O[C@@H](c1cc[nH]c1)[C@H]1[C@H]2CCCN[C@@]23CCSC[C@@H]13, C15H22N2OS

41
C15H22N2OS
O -0.0572 -2.7411 -0.9332
C -0.2228 -1.3302 -1.1437
C -1.0191 -1.0510 -2.3787
C -2.4404 -1.0338 -2.5079
C -2.7321 -0.7725 -3.8240
N -1.5485 -0.6290 -4.4938
C -0.5037 -0.7980 -3.6283
C -0.8592 -0.7364 0.1041
C -0.0634 -0.7606 1.4317
C 1.0678 -1.5695 2.0168
C 1.2785 -0.9020 3.3948
C 1.3848 0.6360 3.3761
N 0.3086 1.2944 2.6092
C 0.2868 0.7144 1.2735
C 1.5477 1.0507 0.4667
C 1.6493 2.5532 0.1964
S 0.0504 3.3044 -0.2649
C -0.7826 1.8024 -0.8421
C -0.9317 0.8291 0.3166
H -0.8766 -3.1650 -1.1992
H 0.7925 -0.9682 -1.2944
H -3.1667 -1.1844 -1.7275
H -3.6747 -0.6733 -4.3308
H -1.4607 -0.4233 -5.4704
H 0.5174 -0.7262 -3.9595
H -1.8329 -1.2210 0.2008
H -0.8466 -0.7510 2.1951
H 1.9681 -1.5160 1.4013
H 0.8236 -2.6239 2.1441
H 0.4273 -1.1750 4.0223
H 2.1739 -1.2897 3.8837
H 1.3273 0.9958 4.4034
H 2.3811 0.9095 3.0038
H 0.4680 2.2950 2.5848
H 1.5409 0.5255 -0.4849
H 2.4548 0.7302 0.9790
H 1.9848 3.0857 1.0862
H 2.3751 2.7425 -0.5931
H -1.7461 2.1199 -1.2372
H -0.2220 1.3811 -1.6745
H -1.8218 1.0714 0.8978

Rotational constants (GHz): 0.557, 0.266, 0.204

C[Si](C)(C)CC(=O)OCBr, C6H13BrO2Si

23
C6H13BrO2Si
C -1.3756 -1.4966 -0.5864
Si -0.9809 0.3168 -0.4505
C -1.1514 0.9020 1.3089
C -2.0583 1.3286 -1.5880
C 0.8153 0.5830 -1.0262
C 1.7383 -0.3543 -0.3468
O 2.0533 -1.4516 -0.7186
O 2.1735 0.1666 0.8504
C 2.9111 -0.7110 1.6432
Br 1.7388 -1.8420 2.7179
H -0.7447 -2.0840 0.0822
H -2.4170 -1.6851 -0.3206
H -1.2133 -1.8634 -1.6004
H -0.8755 1.9530 1.4057
H -0.5150 0.3238 1.9792
H -2.1833 0.7944 1.6476
H -3.1087 1.2261 -1.3113
H -1.8044 2.3883 -1.5380
H -1.9546 1.0053 -2.6244
H 0.8604 0.3926 -2.0973
H 1.0950 1.6151 -0.8178
H 3.4850 -0.1197 2.3426
H 3.5118 -1.3879 1.0487

Rotational constants (GHz): 1.364, 0.427, 0.388

C#Cc1cc(N)cc(CO)c1, C9H9NO

20
C9H9NO
C -1.1212 -3.4767 1.9041
C -0.7164 -2.4993 1.3227
C -0.2419 -1.3387 0.6318
C 0.6179 -1.4826 -0.4554
C 1.0739 -0.3588 -1.1463
N 1.9787 -0.5003 -2.1976
C 0.6635 0.9075 -0.7306
C -0.1942 1.0562 0.3560
C -0.6119 2.4366 0.7924
O -0.9695 3.2789 -0.2925
C -0.6525 -0.0642 1.0373
H -1.4750 -4.3355 2.4177
H 0.9288 -2.4726 -0.7613
H 1.9840 0.2663 -2.8487
H 1.9379 -1.3881 -2.6689
H 1.0077 1.7882 -1.2582
H -1.4278 2.3584 1.5154
H 0.2187 2.9414 1.2841
H -1.6742 2.8449 -0.7783
H -1.3266 0.0385 1.8763

Rotational constants (GHz): 1.508, 0.805, 0.537

C(=N/C1CCC1)/C1CCCSCCC1, C12H21NS

35
C12H21NS
C -1.6856 0.1913 -1.0188
N -2.5609 -0.0937 -0.1412
C -2.1159 -0.5544 1.1594
C -1.6429 0.5082 2.1798
C -2.3769 -0.2940 3.2764
C -3.2174 -0.9496 2.1581
C -0.1837 0.1120 -0.9186
C 0.4274 1.4820 -1.2870
C 1.5006 1.9819 -0.3213
C 2.8137 1.2065 -0.2575
S 2.7090 -0.4416 0.4979
C 2.6704 -1.5369 -0.9496
C 1.7762 -1.1310 -2.1117
C 0.2808 -1.0329 -1.8339
H -2.0640 0.5447 -1.9813
H -1.3739 -1.3537 1.0752
H -0.5717 0.6751 2.2804
H -2.1451 1.4546 1.9789
H -1.7117 -1.0112 3.7541
H -2.9048 0.2667 4.0431
H -4.1148 -0.3704 1.9466
H -3.4745 -2.0026 2.2482
H 0.0929 -0.1194 0.1058
H -0.3676 2.2313 -1.2930
H 0.8200 1.4620 -2.3073
H 1.7479 3.0127 -0.5904
H 1.0747 2.0187 0.6846
H 3.2743 1.1102 -1.2413
H 3.5175 1.7585 0.3647
H 2.3523 -2.4993 -0.5455
H 3.6920 -1.6570 -1.3106
H 1.9249 -1.8801 -2.8940
H 2.1367 -0.1931 -2.5367
H -0.2254 -0.9165 -2.7977
H -0.0743 -1.9791 -1.4159

Rotational constants (GHz): 0.915, 0.363, 0.338

O=[N+]([O-])c1ccc([C@H]2CC[C@H](Br)CC2)cc1, C12H14BrNO2

30
C12H14BrNO2
O 2.9903 4.3136 2.4348
N 2.9427 3.1143 2.6659
O 3.5814 2.5473 3.5403
C 2.0543 2.2956 1.8334
C 1.3126 2.9103 0.8392
C 0.4747 2.1238 0.0590
C 0.3753 0.7473 0.2633
C -0.5381 -0.0873 -0.5960
C 0.2335 -1.1369 -1.4013
C -0.7036 -1.9408 -2.3013
C -1.7936 -2.5890 -1.4700
Br -3.0043 -3.5902 -2.6345
C -2.5801 -1.5695 -0.6692
C -1.6375 -0.7665 0.2259
C 1.1411 0.1649 1.2779
C 1.9841 0.9307 2.0691
H 1.3973 3.9750 0.6896
H -0.1114 2.5878 -0.7229
H -1.0256 0.5853 -1.3096
H 1.0037 -0.6536 -2.0040
H 0.7484 -1.8122 -0.7117
H -1.1680 -1.2800 -3.0371
H -0.1500 -2.7006 -2.8516
H -1.3711 -3.3474 -0.8121
H -3.3437 -2.0681 -0.0736
H -3.0939 -0.8986 -1.3618
H -2.2023 -0.0184 0.7838
H -1.1770 -1.4304 0.9634
H 1.0816 -0.9001 1.4562
H 2.5791 0.4938 2.8551

Rotational constants (GHz): 2.041, 0.112, 0.111